Distorted molecules: computed positions (nm), relaxed positions (nm), forces (kJ/mol/nm, ±9) and work on the way back, half of force times distance (kJ/mol); atoms in the order of the SMILES, hydrogens last

COCC(=O)C[C@@H](O)C(C)=O

Positions:
C1 0.1313 -0.1770 0.2157
O2 -0.0137 -0.2109 0.1874
C3 -0.0208 -0.2250 0.0513
C4 -0.0273 -0.0942 -0.0280
O5 0.0263 -0.0937 -0.1432
C6 -0.0799 0.0187 0.0326
C7 -0.0013 0.1435 0.0102
O8 0.1161 0.1383 0.0723
C9 0.0075 0.1841 -0.1363
C10 -0.1182 0.1582 -0.2357
O11 0.1212 0.2168 -0.1762
H12 0.1441 -0.0816 0.1829
H13 0.1230 -0.1708 0.3367
H14 0.2000 -0.2475 0.1934
H15 -0.1000 -0.2801 0.0231
H16 0.0638 -0.2999 -0.0012
H17 -0.1842 0.0183 -0.0017
H18 -0.1002 0.0092 0.1216
H19 -0.0796 0.2294 0.0578
H20 0.1893 0.1859 0.0047
H21 -0.1312 0.0799 -0.2623
H22 -0.0943 0.2388 -0.3130
H23 -0.1947 0.2286 -0.1837

Relaxed positions:
C1 0.1231 -0.1743 0.2257
O2 -0.0052 -0.2178 0.1833
C3 -0.0113 -0.2310 0.0439
C4 -0.0147 -0.0989 -0.0316
O5 0.0295 -0.0914 -0.1441
C6 -0.0819 0.0198 0.0341
C7 -0.0076 0.1494 0.0054
O8 0.1191 0.1444 0.0656
C9 0.0072 0.1839 -0.1423
C10 -0.1154 0.1824 -0.2287
O11 0.1162 0.2181 -0.1830
H12 0.1475 -0.0757 0.1851
H13 0.1204 -0.1691 0.3340
H14 0.1998 -0.2457 0.1946
H15 -0.1043 -0.2835 0.0208
H16 0.0721 -0.2897 0.0042
H17 -0.1841 0.0247 -0.0045
H18 -0.0886 0.0049 0.1417
H19 -0.0664 0.2318 0.0483
H20 0.1802 0.1767 -0.0024
H21 -0.1362 0.0793 -0.2571
H22 -0.0975 0.2411 -0.3182
H23 -0.2019 0.2211 -0.1749

Forces:
C1 -5149 317 5944
O2 2559 -210 146
C3 3451 -460 -1997
C4 4364 -3964 -3807
O5 -1732 284 2689
C6 -866 2735 -6779
C7 -4241 3057 -411
O8 4310 1592 -1310
C9 1852 -1808 -1787
C10 4334 21858 7036
O11 -2485 -20 657
H12 903 2353 -1185
H13 621 -57 -2688
H14 1727 -2285 -1284
H15 -3342 -1683 -493
H16 -1391 2182 1413
H17 -31 774 -725
H18 -1047 -1222 9126
H19 1862 -1454 -942
H20 -2768 -1669 2030
H21 -3066 -16359 -5185
H22 -28 -1733 115
H23 162 -2228 -562

Work:
C1 51.3
O2 11.3
C3 25.2
C4 43.7
O5 -3.7
C6 -2.7
C7 23.4
O8 15.7
C9 5.3
C10 295.2
O11 4.0
H12 7.2
H13 2.8
H14 -3.0
H15 10.6
H16 9.2
H17 3.5
H18 88.3
H19 15.0
H20 13.1
H21 -0.9
H22 -2.2
H23 5.3

Sum of the work: 617.2 kJ/mol. Energy above the relaxed shape: 565.2 kJ/mol

C/C=C\C=C=O

Positions:
C1 0.0231 0.0690 -0.1681
C2 0.0006 -0.0616 -0.0997
C3 -0.0148 -0.0846 0.0270
C4 -0.0120 0.0186 0.1339
C5 -0.0204 -0.0093 0.2643
O6 -0.0291 -0.0360 0.3771
H7 -0.0598 0.0933 -0.2358
H8 0.1107 0.0629 -0.2283
H9 0.0297 0.1518 -0.0977
H10 -0.0131 -0.1525 -0.1627
H11 -0.0283 -0.1831 0.0677
H12 0.0126 0.1215 0.1166

Relaxed positions:
C1 0.0212 0.0685 -0.1672
C2 -0.0023 -0.0625 -0.0992
C3 -0.0141 -0.0828 0.0327
C4 -0.0062 0.0203 0.1356
C5 -0.0194 -0.0084 0.2636
O6 -0.0310 -0.0342 0.3763
H7 -0.0597 0.0911 -0.2367
H8 0.1134 0.0657 -0.2255
H9 0.0287 0.1511 -0.0969
H10 -0.0104 -0.1494 -0.1633
H11 -0.0309 -0.1838 0.0679
H12 0.0106 0.1245 0.1127

Forces:
C1 -982 52 249
C2 -319 -898 -2669
C3 -132 677 3352
C4 203 -421 601
C5 18 -272 -908
O6 -35 129 -39
H7 114 -162 120
H8 754 154 -380
H9 211 -46 -26
H10 361 889 225
H11 -152 -404 -282
H12 -38 302 -240

Work:
C1 1.0
C2 0.2
C3 10.1
C4 0.7
C5 0.2
O6 0.2
H7 0.1
H8 0.7
H9 -0.1
H10 1.8
H11 0.3
H12 1.0

Sum of the work: 16.3 kJ/mol. Energy above the relaxed shape: 16.1 kJ/mol